**Geometry (computed, gas phase, Å, at the energy minimum)**

28
C12H14O2
C -0.03 -1.51 -1.40
H -1.66 -2.32 -2.45
H 0.08 -4.98 0.09
C -0.10 -3.86 -2.26
O -0.91 -4.89 -1.73
C 0.95 4.43 2.70
C 0.14 0.76 -0.55
H -0.21 4.57 -0.50
C 0.11 2.78 0.63
H -1.37 -3.95 0.07
H -1.54 -5.72 -0.01
C -0.67 -2.49 -2.05
H 0.47 1.15 1.97
C 0.53 4.98 1.49
C 0.11 4.16 0.45
C -0.93 -4.88 -0.32
H -1.55 0.05 -1.57
C 0.93 3.05 2.86
C -0.56 -0.18 -1.19
C 0.51 2.22 1.83
H 0.91 -3.91 -1.83
H 0.96 -1.71 -1.00
H 1.28 5.07 3.50
H -0.02 -4.08 -3.33
H 0.54 6.05 1.35
O -0.34 2.03 -0.43
H 1.24 2.61 3.80
H 1.13 0.59 -0.14

Structure: COC/C=C/C=C/Oc1ccccc1